Calculated vibrations (gas phase, harmonic)

**C=C(SC)[C@@H]1C[C@H](NN)CCN1, C8H17N3S**

Vibrational wavenumbers, cm⁻¹: 25, 59, 82, 115, 126, 148, 168, 199, 247, 277, 310, 319, 361, 387, 424, 458, 490, 492, 574, 618, 718, 740, 763, 812, 836, 851, 875, 929, 950, 952, 967, 972, 980, 994, 1035, 1088, 1107, 1137, 1163, 1164, 1169, 1190, 1214, 1257, 1281, 1300, 1308, 1341, 1347, 1354, 1378, 1394, 1407, 1414, 1420, 1476, 1477, 1484, 1491, 1496, 1510, 1517, 1656, 1681, 2892, 2925, 2935, 3041, 3043, 3049, 3088, 3095, 3098, 3141, 3146, 3151, 3250, 3418, 3516, 3521, 3567
Zero-point energy: 6.965 eV
Entropy at 298.15 K (vibrations below 60 cm^-1 counted as 60): 479.7 J/(mol K)
Rotational constants (GHz): 1.345, 0.431, 0.378

**FC(F)(F)O[C@H]1CC[C@@H](C2CCC2)CC1, C11H17F3O**

Vibrational wavenumbers, cm⁻¹: 25, 42, 58, 85, 114, 134, 178, 186, 205, 314, 333, 347, 392, 404, 446, 455, 490, 505, 572, 630, 640, 666, 711, 787, 789, 793, 845, 868, 899, 908, 919, 940, 946, 965, 980, 1009, 1024, 1045, 1062, 1087, 1093, 1116, 1142, 1175, 1184, 1190, 1202, 1222, 1223, 1258, 1259, 1264, 1269, 1280, 1292, 1302, 1311, 1333, 1334, 1374, 1381, 1383, 1389, 1403, 1415, 1432, 1478, 1482, 1489, 1490, 1491, 1505, 1517, 2972, 3028, 3031, 3034, 3035, 3038, 3046, 3050, 3067, 3079, 3081, 3088, 3095, 3101, 3110, 3113, 3130
Zero-point energy: 7.413 eV
Entropy at 298.15 K (vibrations below 60 cm^-1 counted as 60): 494.8 J/(mol K)
Rotational constants (GHz): 1.521, 0.250, 0.245

**CC(=O)C[C@@H]1COC(=O)[C@H]1c1cccs1, C11H12O3S**

Vibrational wavenumbers, cm⁻¹: 25, 32, 51, 66, 98, 104, 124, 174, 188, 228, 251, 309, 338, 390, 465, 483, 521, 551, 568, 615, 627, 682, 705, 707, 760, 816, 830, 843, 852, 871, 910, 920, 935, 972, 991, 1064, 1067, 1095, 1109, 1115, 1130, 1153, 1184, 1190, 1220, 1228, 1274, 1286, 1316, 1354, 1376, 1383, 1394, 1402, 1427, 1457, 1474, 1483, 1486, 1531, 1582, 1773, 1848, 3006, 3016, 3036, 3045, 3058, 3071, 3116, 3166, 3173, 3218, 3232, 3258
Zero-point energy: 5.753 eV
Entropy at 298.15 K (vibrations below 60 cm^-1 counted as 60): 509.0 J/(mol K)
Rotational constants (GHz): 0.700, 0.405, 0.283